Geometry and vibrations, calculated (isolated molecules, Å, at the energy minimum):

C=Cc1ccc(S)c(C#N)c1, C9H7NS

Harmonic vibrations (cm^-1): 33, 106, 129, 144, 187, 201, 288, 305, 355, 385, 438, 463, 518, 556, 601, 649, 691, 722, 740, 845, 916, 918, 928, 968, 982, 1016, 1048, 1090, 1176, 1193, 1256, 1306, 1311, 1338, 1415, 1469, 1519, 1598, 1644, 1683, 2272, 2702, 3156, 3163, 3187, 3191, 3204, 3250
Zero-point energy: 81.8 kcal/mol
Entropy at 298.15 K (vibrations below 60 cm^-1 counted as 60): 420.7 J/(mol K)
Rotational constants (GHz): 1.864, 0.613, 0.461

18
C=Cc1ccc(S)c(C#N)c1 C9H7NS
H -2.529 2.593 -2.449
C 1.459 -0.610 0.389
H 1.568 0.780 -1.233
H 2.516 -2.346 2.187
C 0.909 0.290 -0.529
C 0.641 -1.266 1.318
C -2.252 1.879 -1.688
C -0.454 0.560 -0.551
C -0.976 1.513 -1.536
C 2.869 -0.853 0.372
S 1.219 -2.416 2.507
C -0.731 -0.991 1.296
H -3.047 1.487 -1.071
H -0.230 1.948 -2.192
H -1.379 -1.485 2.007
C -1.263 -0.100 0.385
N 4.007 -1.071 0.386
H -2.328 0.085 0.402

O=C1OCC[C@@H]1C(F)(F)F, C5H5F3O2

Harmonic vibrations (cm^-1): 59, 96, 151, 196, 234, 321, 365, 492, 540, 562, 591, 685, 696, 740, 825, 884, 928, 959, 1046, 1082, 1096, 1167, 1201, 1228, 1236, 1256, 1282, 1297, 1353, 1393, 1415, 1505, 1538, 1858, 3088, 3090, 3131, 3142, 3156
Zero-point energy: 65.6 kcal/mol
Entropy at 298.15 K (vibrations below 60 cm^-1 counted as 60): 383.1 J/(mol K)
Rotational constants (GHz): 2.083, 1.250, 0.976

15
O=C1OCC[C@@H]1C(F)(F)F C5H5F3O2
H 0.500 1.654 1.233
F 1.256 -2.179 0.490
H -1.822 -0.290 0.969
O -0.220 0.653 -2.523
C -0.295 0.621 -1.334
C -0.475 1.394 0.827
F 1.651 -1.534 -1.524
H -1.242 1.997 1.302
C -0.230 -0.616 -0.434
C -0.752 -0.107 0.904
H -0.829 -1.407 -0.876
H -0.271 -0.574 1.759
F 2.023 -0.197 0.126
C 1.188 -1.135 -0.346
O -0.481 1.720 -0.573

CC(C)[C@@H](CC#N)CCF, C8H14FN

Harmonic vibrations (cm^-1): 38, 53, 75, 108, 140, 192, 232, 259, 284, 329, 353, 397, 417, 422, 461, 534, 667, 752, 849, 868, 913, 929, 937, 973, 980, 1011, 1071, 1106, 1126, 1151, 1178, 1200, 1238, 1262, 1272, 1293, 1345, 1360, 1370, 1394, 1407, 1410, 1426, 1428, 1480, 1488, 1494, 1510, 1513, 1530, 1540, 2293, 3016, 3030, 3032, 3035, 3046, 3066, 3085, 3102, 3104, 3109, 3118, 3121, 3130, 3130
Zero-point energy: 131.8 kcal/mol
Entropy at 298.15 K (vibrations below 60 cm^-1 counted as 60): 443.7 J/(mol K)
Rotational constants (GHz): 1.379, 1.015, 0.720

24
CC(C)[C@@H](CC#N)CCF C8H14FN
H 1.982 0.956 -1.543
C 0.721 -0.636 -0.789
C -1.653 -0.311 0.081
H -0.701 -1.729 -2.045
N -1.567 -2.403 1.654
H 2.587 0.236 -0.049
F -1.165 2.639 1.373
H -1.517 0.981 2.449
H -0.068 -0.246 -2.770
H -0.169 1.989 2.991
H 0.854 -1.516 -0.150
C -0.665 1.572 2.116
H -2.054 -0.604 -0.886
C -0.256 0.312 -0.075
C 0.184 -1.102 -2.139
H 1.191 1.374 1.109
C 2.085 0.020 -0.990
C 0.301 0.771 1.276
H 0.938 -1.688 -2.662
H -2.348 0.414 0.503
H 2.736 -0.637 -1.565
H -0.392 1.195 -0.706
C -1.630 -1.488 0.951
H 0.604 -0.101 1.864

C=CC/C=C\C=N, C6H9N

Harmonic vibrations (cm^-1): 20, 123, 132, 203, 249, 374, 417, 533, 580, 638, 740, 863, 901, 942, 957, 981, 1013, 1024, 1076, 1100, 1112, 1202, 1260, 1288, 1326, 1346, 1396, 1447, 1455, 1492, 1640, 1690, 1704, 3036, 3068, 3082, 3147, 3156, 3159, 3186, 3243, 3470
Zero-point energy: 85.4 kcal/mol
Entropy at 298.15 K (vibrations below 60 cm^-1 counted as 60): 362.8 J/(mol K)
Rotational constants (GHz): 5.489, 1.333, 1.260

16
C=CC/C=C\C=N C6H9N
N -0.089 0.080 -3.273
C 1.025 -0.092 -1.187
H 2.011 -0.204 0.639
C -0.665 0.111 1.865
H 0.358 -1.725 1.592
H 1.904 0.288 -1.692
C 1.077 -0.386 0.120
C -0.459 1.425 1.792
C -0.154 -0.228 -2.033
H -1.341 -0.276 2.619
H -0.955 2.101 2.473
H -1.073 -0.586 -1.568
H -0.991 -0.065 -3.721
H 0.203 1.855 1.053
H -0.816 -1.378 0.355
C -0.036 -0.920 0.966